Computed tautomers (gas phase, 298.15 K, ±0.4 kcal/mol):

tautomer A	tautomer B	ΔH (A to B) (kcal/mol)	ΔG (A to B) (kcal/mol)	B at equilibrium (%)
CCC(N)=C(O)OCO	CCC(N)C(=O)OCO	-22.9	-23.1	>99
CC=C(N)C(O)OCO	CCC(N)C(=O)OCO	-20.7	-20.6	>99
CCC(=N)C(O)OCO	CCC(N)C(=O)OCO	-18.2	-18.6	>99
C=CC(=O)OC=CO	C=CC(=O)OCC=O	-6.3	-6.4	>99
CC(C)C=C(O)CC#N	CC(C)CC(=O)CC#N	-9.6	-9.7	>99
CC(C)CC(O)=CC#N	CC(C)CC(=O)CC#N	-2.8	-3.2	>99
C=C(O)C=CCCCl	CC(=O)CC=CCCl	-8.0	-9.0	>99
CC(=O)C=CCCCl	CC(=O)CC=CCCl	2.1	1.5	8
CC(O)=CC=CCCl	CC(=O)CC=CCCl	-5.6	-6.3	>99
C=C(O)CC=CCCl	CC(=O)CC=CCCl	-11.4	-12.3	>99
O=CC1N=CC(=S)C=N1	O=Cc1ncc(S)cn1	-27.7	-27.9	>99
O=CC1=NCC(=S)C=N1	O=Cc1ncc(S)cn1	-26.8	-27.0	>99
OC=C1N=CC(=S)C=N1	O=Cc1ncc(S)cn1	-11.8	-13.0	>99
C=C(O)ONCF	CC(=O)ONCF	-26.9	-27.2	>99
C#CC=C(O)OCF	C#CCC(=O)OCF	-16.3	-16.9	>99
COCC(C)C=C(O)O	COCC(C)CC(=O)O	-21.6	-22.0	>99
CC(C)=C(O)OO	CC(C)C(=O)OO	-25.7	-24.7	>99
CC#CC=C(O)OO	CC#CCC(=O)OO	-19.1	-18.6	>99
C=C(O)CC(C)=C1CC1	C=C(CC(C)=O)C1CC1	-18.6	-18.8	>99
CC(O)=CC(C)=C1CC1	C=C(CC(C)=O)C1CC1	-13.8	-14.1	>99
C=C(C=C(C)O)C1CC1	C=C(CC(C)=O)C1CC1	-6.1	-7.3	>99
C=C(O)C=C(C)C1CC1	C=C(CC(C)=O)C1CC1	-9.7	-10.1	>99
NC1C=C(O)N(Cl)C1	NC1CC(=O)N(Cl)C1	-20.2	-20.2	>99